## Enthalpies of isomers (calculated, isolated molecules, 298.15 K)

### C8H12O4 (±0.2 kcal/mol)

isomer: enthalpy above the lowest of these (kcal/mol)
CC(=O)CCC(=O)/C=C(/O)CO: 6.0
CC(=O)CCC(=O)/C=C(\O)CO: 0.0

### C14H23NO2 (±0.3 kcal/mol)

C=C[C@@H]1C[C@@H]2NCCC[C@@H]2CC[C@@H]1C(=O)OC: 3.4
C=C[C@@H]1C[C@@H]2NCCC[C@H]2CC[C@@H]1C(=O)OC: 0.9
C=C[C@@H]1C[C@@H]2NCCC[C@@H]2CC[C@H]1C(=O)OC: 1.1
C=C[C@@H]1C[C@@H]2NCCC[C@H]2CC[C@H]1C(=O)OC: 0.0

### C8H6N8O3S2 (±0.9 kcal/mol)

O=C(Nc1ccsn1)n1nnc(S(=O)(=O)c2cnc[nH]2)n1: 7.9
O=C(Nc1nc[nH]c1S(=O)(=O)c1nccs1)c1nn[nH]n1: 0.0

### C12H12N2 (±0.6 kcal/mol)

C=CC[C@@H]1N[C@H]1c1ccc(C#N)cc1: 21.4
C=C(C)[C@@H]1CN1c1ccc(C#N)cc1: 21.6
C=CCC(=N)Cc1ccc(C#N)cc1: 4.5
C=C(/C=C/CC#N)c1ccc(N)cc1: 4.5
N#Cc1ccc([C@@H]2C[C@H]2/C=C\N)cc1: 12.2
N#CC/C=C/[C@@H]1C[C@H]1c1ccncc1: 20.4
C=CC[N@@]1C[C@@H]1c1ccc(C#N)cc1: 27.1
N#C[C@@H]1C[C@H]1/C=C/c1ccc(N)cc1: 11.1
C=CCCC(=N)c1ccc(C#N)cc1: 4.9
C=C(C)[C@@H]1N[C@H]1c1ccc(C#N)cc1: 18.0
N#Cc1ccc(C(=N)CC2CC2)cc1: 9.9
C=C(C)C(=N)Cc1ccc(C#N)cc1: 0.0

### C15H12S (±0.3 kcal/mol)

C#CCc1cccc(/C=C/c2cccs2)c1: 0.0
C#CCc1cccc(/C=C\c2cccs2)c1: 3.3

### C10H11ClO2S (±0.6 kcal/mol)

C[S@@](=O)CC(=O)Cc1ccc(Cl)cc1: 20.2
C[S@@](=O)CO/C=C\c1ccc(Cl)cc1: 44.0
C[S@@](=O)/C=C/OCc1ccc(Cl)cc1: 44.7
CSCOC(=O)Cc1ccc(Cl)cc1: 0.0
COCC(=O)SCc1ccc(Cl)cc1: 15.0